Calculated conformers (gas phase, atoms numbered as in the SMILES, hydrogens last, from a machine-learned potential, ±0.4 kJ/mol)

CS(=O)(=O)[C@@H]1CC[C@H](CCO)C1

conformer	shape	energy above the lowest (kJ/mol)
1	C1-S2-C5-C6 -62°; C7-C8-C9-C10 -48°; C8-C9-C10-O11 -65°; C9-C10-O11-H26 88°; hydrogen bond O11-H···O3 1.99 Å	0.0
2	C1-S2-C5-C6 179°; C7-C8-C9-C10 63°; C8-C9-C10-O11 60°; C9-C10-O11-H26 179°	0.5
3	C1-S2-C5-C6 178°; C7-C8-C9-C10 -176°; C8-C9-C10-O11 -57°; C9-C10-O11-H26 -175°	0.7
4	C1-S2-C5-C6 179°; C7-C8-C9-C10 65°; C8-C9-C10-O11 59°; C9-C10-O11-H26 67°	2.3
5	C1-S2-C5-C6 -69°; C7-C8-C9-C10 -179°; C8-C9-C10-O11 -58°; C9-C10-O11-H26 -68°	2.4

Nc1ccccc1/N=N/C1(C(F)F)CCCCCC1

conformer	shape	energy above the lowest (kJ/mol)
1	H20-N1-C2-C3 -29°; C6-C7-N8-N9 -2°; N8-N9-C10-C11 118°; N9-C10-C11-F12 56°	0.0
2	H20-N1-C2-C3 -29°; C6-C7-N8-N9 -5°; N8-N9-C10-C11 72°; N9-C10-C11-F12 59°	1.1
3	H20-N1-C2-C3 165°; C6-C7-N8-N9 4°; N8-N9-C10-C11 -158°; N9-C10-C11-F12 -62°	1.1
4	H20-N1-C2-C3 165°; C6-C7-N8-N9 10°; N8-N9-C10-C11 -114°; N9-C10-C11-F12 -61°	2.2
5	H20-N1-C2-C3 -164°; C6-C7-N8-N9 -14°; N8-N9-C10-C11 -168°; N9-C10-C11-F12 178°	9.3

F[C@@]1(Cl)OC[C@H]2SCCC[C@H]21

conformer	shape	energy above the lowest (kJ/mol)
1	C5 on C6 axial; C2 on C11 equatorial	0.0
2	C5 on C6 equatorial; C2 on C11 axial	6.2
3	differs in other angles	17.4

C=Cc1ncnc(NC(C)=O)c1C(N)=O

conformer	shape	energy above the lowest (kJ/mol)
1	C1-C2-C3-N4 17°; N6-C7-N8-C9 -8°; C7-N8-C9-C10 -6°; C7-C12-C13-N14 -138°; C12-C13-N14-H24 176°; hydrogen bond N8-H···O15 1.92 Å	0.0
2	C1-C2-C3-N4 -7°; N6-C7-N8-C9 140°; C7-N8-C9-C10 -179°; C7-C12-C13-N14 129°; C12-C13-N14-H24 -30°	5.2
3	C1-C2-C3-N4 143°; N6-C7-N8-C9 8°; C7-N8-C9-C10 8°; C7-C12-C13-N14 128°; C12-C13-N14-H24 174°; hydrogen bond N8-H···O15 1.97 Å	8.1
4	C1-C2-C3-N4 -2°; N6-C7-N8-C9 -1°; C7-N8-C9-C10 -2°; C7-C12-C13-N14 58°; C12-C13-N14-H24 21°	9.6
5	C1-C2-C3-N4 18°; N6-C7-N8-C9 -21°; C7-N8-C9-C10 173°; C7-C12-C13-N14 -140°; C12-C13-N14-H24 4°; hydrogen bond N8-H···O15 1.89 Å	10.7